Calculated positions (Å), a relaxed molecule. Atoms in the order of the SMILES, hydrogens last

atom x y z
C1 2.365 3.818 -0.489
C2 1.188 3.321 -0.112
C3 0.512 2.153 -0.755
C4 0.351 0.976 0.205
C5 -0.361 -0.209 -0.431
C6 -0.527 -1.385 0.519
C7 -1.243 -2.570 -0.116
C8 -1.406 -3.737 0.846
H9 2.906 3.397 -1.328
H10 2.818 4.654 0.023
H11 0.677 3.768 0.736
H12 -0.478 2.452 -1.111
H13 1.084 1.838 -1.630
H14 1.338 0.666 0.557
H15 -0.204 1.302 1.089
H16 -1.345 0.109 -0.788
H17 0.197 -0.533 -1.316
H18 0.457 -1.707 0.873
H19 -1.080 -1.062 1.406
H20 -2.224 -2.246 -0.472
H21 -0.687 -2.894 -0.999
H22 -1.920 -4.575 0.375
H23 -1.983 -3.441 1.722
H24 -0.436 -4.092 1.193

Bonds of each atom but hydrogen, with their lengths:
C1: C2 1.332, H9 1.083, H10 1.080
C2: C1 1.332, C3 1.495, H11 1.086
C3: C2 1.495, C4 1.527, H12 1.094, H13 1.092
C4: C3 1.527, C5 1.522, H14 1.093, H15 1.094
C5: C4 1.522, C6 1.521, H16 1.094, H17 1.095
C6: C5 1.521, C7 1.523, H18 1.094, H19 1.094
C7: C6 1.523, C8 1.521, H20 1.093, H21 1.093
C8: C7 1.521, H22 1.090, H23 1.090, H24 1.090

Double bond: C1=C2

SMILES: C=CCCCCCC